Proton affinities, calculated (gas phase, 298.15 K, from a machine-learned potential, ±0.019 eV):

CCC(=O)CCF

ion formed,atom,proton affinity (eV)
CCC(=[OH+])CCF,O,8.605

NNc1cc[nH]n1

ion formed,atom,proton affinity (eV)
[NH3+]Nc1cc[nH]n1,N,9.344
N[NH2+]c1cc[nH]n1,N,9.207

Sc1ccc(C2CC2)o1

ion formed,atom,proton affinity (eV)
[SH2+]c1ccc(C2CC2)o1,S,8.159

S=C=NCS

ion formed,atom,proton affinity (eV)
S=C=[NH+]CS,N,8.286
SCN=C=[SH+],S,8.101
S=C=NC[SH2+],S,7.799

O=C(O)C=C=CC1CC1

ion formed,atom,proton affinity (eV)
OC(=[OH+])C=C=CC1CC1,O,8.782

CSc1c[nH]cn1

ion formed,atom,proton affinity (eV)
CSc1c[nH]c[nH+]1,N,9.826
C[SH+]c1c[nH]cn1,S,8.909